Electron affinities of radicals, computed (gas phase, 298.15 K, machine-learned potential, ±3 kJ/mol)

{"radical": "C1=C(C2CO2)[N]N=C1Cc1ccccc1", "anion": "c1ccc(Cc2cc(C3CO3)[n-]n2)cc1", "electron_affinity_kj_per_mol": 302}